Proton affinities (computed, gas phase, 298.15 K, machine-learned potential, ±0.02 eV)

Cc1ccc(C2CCC=CC2CN)cc1

ion formed                   atom  proton affinity (eV)
Cc1ccc(C2CCC=CC2C[NH3+])cc1  N     9.989

O=C(CCc1ccccc1)C(=O)Cc1cccs1

ion formed                        atom  proton affinity (eV)
O=C(CCc1ccccc1)C(=[OH+])Cc1cccs1  O     8.775
O=C(Cc1cccs1)C(=[OH+])CCc1ccccc1  O     8.589

CSCC(=O)c1cccc(C)c1

ion formed               atom  proton affinity (eV)
CSCC(=[OH+])c1cccc(C)c1  O     9.250
C[SH+]CC(=O)c1cccc(C)c1  S     8.999

C1COc2nn[nH]c2C1

ion formed            atom  proton affinity (eV)
C1COc2[nH+]n[nH]c2C1  N     9.673
C1COc2n[nH+][nH]c2C1  N     9.160
C1C[OH+]c2nn[nH]c2C1  O     7.945

NC1(C=Nc2nnc[nH]2)CCCCC1

ion formed                     atom  proton affinity (eV)
NC1(C=Nc2[nH]cn[nH+]2)CCCCC1   N     10.084
[NH3+]C1(C=Nc2nnc[nH]2)CCCCC1  N     10.043
NC1(C=Nc2n[nH+]c[nH]2)CCCCC1   N     9.958
NC1(C=[NH+]c2nnc[nH]2)CCCCC1   N     9.550

NC(=O)c1ccccc1C(N)=O

ion formed                atom  proton affinity (eV)
NC(=O)c1ccccc1C(N)=[OH+]  O     9.827

O=C1CC(Br)CCN1c1ccccc1

ion formed                  atom  proton affinity (eV)
[OH+]=C1CC(Br)CCN1c1ccccc1  O     9.564

C=CCC(=O)Nc1cccc(C)c1

ion formed                 atom  proton affinity (eV)
C=CCC(=[OH+])Nc1cccc(C)c1  O     9.366

C=CCCOC(=O)OC

ion formed         atom  proton affinity (eV)
C=CCCOC(=[OH+])OC  O     8.790
C=CCC[OH+]C(=O)OC  O     7.984
C=CCCOC(=O)[OH+]C  O     7.812

CC(=O)C1C=C(C#N)C1

ion formed              atom  proton affinity (eV)
CC(=[OH+])C1C=C(C#N)C1  O     8.335
CC(=O)C1C=C(C#[NH+])C1  N     8.296

CS(=O)(=O)CC(=O)c1cccc(C(=O)O)c1

ion formed                             atom  proton affinity (eV)
CS(=O)(=O)CC(=O)c1cccc(C(O)=[OH+])c1   O     8.842
CS(=O)(=O)CC(=[OH+])c1cccc(C(=O)O)c1   O     8.790
CS(=O)(=O)CC(=O)c1cccc(C(=O)[OH2+])c1  O     8.155